# Conformers (computed, isolated molecules, atoms numbered as in the SMILES, hydrogens last, from a machine-learned potential, ±0.004 eV)

## CCOc1cc(O)cc(N(N)B(O)O)c1

conformer  shape                                                                                             ΔE (eV)
1          C1-C2-O3-C4 179°; C2-O3-C4-C5 0°; C5-C6-O7-H22 -179°; C8-C9-N10-N11 -29°; C9-N10-N11-H24 139°     0.000
2          C1-C2-O3-C4 178°; C2-O3-C4-C5 -179°; C5-C6-O7-H22 -180°; C8-C9-N10-N11 -29°; C9-N10-N11-H24 139°  0.025
3          C1-C2-O3-C4 180°; C2-O3-C4-C5 0°; C5-C6-O7-H22 -180°; C8-C9-N10-N11 -20°; C9-N10-N11-H24 136°     0.210
4          C1-C2-O3-C4 -179°; C2-O3-C4-C5 -1°; C5-C6-O7-H22 179°; C8-C9-N10-N11 -162°; C9-N10-N11-H24 112°   0.219
5          C1-C2-O3-C4 178°; C2-O3-C4-C5 -180°; C5-C6-O7-H22 0°; C8-C9-N10-N11 -18°; C9-N10-N11-H24 133°     0.222

## COC(=O)c1ccncc1S

conformer  shape                                                   ΔE (eV)
1          C1-O2-C3-O4 1°; O2-C3-C5-C6 0°; C9-C10-S11-H18 -180°    0.000
2          C1-O2-C3-O4 0°; O2-C3-C5-C6 -160°; C9-C10-S11-H18 170°  0.119

## CC#CCC(=O)OC(=O)CCC(=O)O

conformer  shape                                                                                           ΔE (eV)
1          C3-C4-C5-O6 146°; C4-C5-O7-C8 -43°; C5-O7-C8-O9 -27°; O7-C8-C10-C11 176°; C8-C10-C11-C12 153°   0.000
2          C3-C4-C5-O6 -16°; C4-C5-O7-C8 48°; C5-O7-C8-O9 15°; O7-C8-C10-C11 150°; C8-C10-C11-C12 -62°     0.026
3          C3-C4-C5-O6 -1°; C4-C5-O7-C8 -168°; C5-O7-C8-O9 -150°; O7-C8-C10-C11 152°; C8-C10-C11-C12 -66°  0.040
4          C3-C4-C5-O6 0°; C4-C5-O7-C8 -168°; C5-O7-C8-O9 -152°; O7-C8-C10-C11 152°; C8-C10-C11-C12 -67°   0.040
5          C3-C4-C5-O6 144°; C4-C5-O7-C8 -41°; C5-O7-C8-O9 -27°; O7-C8-C10-C11 180°; C8-C10-C11-C12 172°   0.067

## COC(=O)N(C)C[P@@](C)c1ccccc1

conformer  shape                                                                                    ΔE (eV)
1          C1-O2-C3-O4 -1°; O2-C3-N5-C6 8°; C3-N5-C7-P8 100°; N5-C7-P8-C9 -50°; C7-P8-C10-C11 -95°  0.000
2          C1-O2-C3-O4 -1°; O2-C3-N5-C6 8°; C3-N5-C7-P8 100°; N5-C7-P8-C9 -51°; C7-P8-C10-C11 87°   0.000
3          C1-O2-C3-O4 4°; O2-C3-N5-C6 179°; C3-N5-C7-P8 97°; N5-C7-P8-C9 -174°; C7-P8-C10-C11 87°  0.011
4          C1-O2-C3-O4 1°; O2-C3-N5-C6 -180°; C3-N5-C7-P8 92°; N5-C7-P8-C9 -44°; C7-P8-C10-C11 73°  0.026
5          C1-O2-C3-O4 1°; O2-C3-N5-C6 -174°; C3-N5-C7-P8 99°; N5-C7-P8-C9 -48°; C7-P8-C10-C11 85°  0.027

## C#CCNC(=O)c1cccc(Br)c1

conformer  shape                                                 ΔE (eV)
1          C2-C3-N4-C5 177°; C3-N4-C5-O6 -3°; N4-C5-C7-C8 -159°  0.000
2          C2-C3-N4-C5 177°; C3-N4-C5-O6 -4°; N4-C5-C7-C8 22°    0.005
3          C2-C3-N4-C5 104°; C3-N4-C5-O6 8°; N4-C5-C7-C8 156°    0.017
4          C2-C3-N4-C5 112°; C3-N4-C5-O6 162°; N4-C5-C7-C8 141°  0.175

## COC(=O)c1nccnc1C=O

conformer  shape                                                    ΔE (eV)
1          C1-O2-C3-O4 -6°; O2-C3-C5-N6 97°; N9-C10-C11-O12 179°    0.000
2          C1-O2-C3-O4 1°; O2-C3-C5-N6 23°; N9-C10-C11-O12 35°      0.112
3          C1-O2-C3-O4 -1°; O2-C3-C5-N6 133°; N9-C10-C11-O12 -22°   0.174
4          C1-O2-C3-O4 173°; O2-C3-C5-N6 -79°; N9-C10-C11-O12 162°  0.267